## Conformers of O=C(CS)C(=O)CB(O)O, calculated (gas phase, atoms numbered as in the SMILES, hydrogens last, from a machine-learned potential, ±0.004 eV)

| conformer | shape | relative energy (eV) |
| --- | --- | --- |
| 1 | O1-C2-C3-S4 111°; C2-C3-S4-H13 79°; O1-C2-C5-O6 157°; C2-C5-C7-B8 76°; C5-C7-B8-O9 123°; hydrogen bond O10-H···O1 1.90 Å | 0.000 |
| 2 | O1-C2-C3-S4 96°; C2-C3-S4-H13 -68°; O1-C2-C5-O6 174°; C2-C5-C7-B8 -69°; C5-C7-B8-O9 66°; hydrogen bond O9-H···O1 1.98 Å | 0.037 |
| 3 | O1-C2-C3-S4 110°; C2-C3-S4-H13 79°; O1-C2-C5-O6 162°; C2-C5-C7-B8 78°; C5-C7-B8-O9 115°; hydrogen bond O10-H···O1 1.96 Å | 0.109 |